**Calculated geometry and vibrations of CCO/C(=C/[C@@H](C)c1nnn[nH]1)[C@@H]1CC[C@H](C=O)C1, C13H20N4O2 (isolated molecules, Å, at the energy minimum)**

39
CCO/C(=C/[C@@H](C)c1nnn[nH]1)[C@@H]1CC[C@H](C=O)C1 C13H20N4O2
H -1.352 -2.360 3.209
N 2.580 0.374 -2.248
H 2.430 0.918 -1.416
H -2.144 1.946 -0.441
H -0.566 1.292 -1.938
N 3.765 0.362 -2.881
N 3.607 -0.404 -3.906
H 0.281 -1.642 -2.032
C 1.711 -0.398 -2.917
C -0.177 0.378 -1.507
H -2.407 3.925 1.038
C 0.295 -0.655 -2.497
O -1.730 0.130 3.665
H -0.644 0.268 -4.214
H 1.479 0.436 1.812
C -0.164 0.226 -0.173
C -0.542 0.191 3.463
C -1.832 3.067 1.382
H 2.084 -1.216 1.817
C -0.890 -1.784 1.148
C 1.178 -0.612 1.814
H -1.002 3.430 1.986
H -1.625 -0.972 -3.422
H -1.132 -2.642 0.523
C -1.324 2.284 0.197
C -0.491 -2.171 2.572
C 0.312 -0.981 0.580
C -0.614 -0.705 -3.724
H 0.004 1.143 3.607
O -0.636 1.147 0.707
H -1.767 -1.139 1.187
H -0.246 -1.433 -4.442
H 0.143 -3.060 2.568
H 0.897 -1.608 -0.088
H -0.641 2.883 -0.411
N 2.339 -0.895 -3.961
H -2.467 2.443 2.007
C 0.324 -0.972 3.038
H 0.962 -1.194 3.900

Frequencies (harmonic, cm-1): 5, 24, 38, 48, 55, 89, 107, 120, 122, 149, 170, 181, 227, 245, 254, 273, 283, 287, 319, 350, 358, 416, 472, 532, 561, 593, 616, 655, 669, 690, 718, 737, 767, 777, 810, 824, 852, 861, 900, 914, 945, 950, 990, 996, 1006, 1025, 1044, 1051, 1063, 1065, 1083, 1098, 1104, 1113, 1114, 1151, 1176, 1184, 1189, 1198, 1228, 1250, 1252, 1259, 1306, 1308, 1314, 1322, 1323, 1338, 1351, 1356, 1360, 1380, 1401, 1411, 1418, 1419, 1438, 1445, 1484, 1493, 1495, 1501, 1505, 1507, 1510, 1530, 1576, 1704, 1780, 2913, 3017, 3035, 3045, 3051, 3055, 3057, 3061, 3061, 3065, 3094, 3108, 3118, 3124, 3127, 3131, 3141, 3146, 3179, 3660
Zero-point energy: 866 kJ/mol
Entropy at 298.15 K (vibrations below 60 cm^-1 counted as 60): 592.4 J/(mol K)
Rotational constants (GHz): 0.636, 0.210, 0.192